Isomers, calculated (isolated molecules, 298.15 K)

**C16H27NO (±0.8 kcal/mol)**

isomer	enthalpy above the lowest of these (kcal/mol)
C[C@H]1CC[C@H]([C@@H](C)c2cocn2)[C@@H](C(C)(C)C)C1	27.6
O=C(N[C@]12CCCC[C@H]1CCC2)C1CCCCC1	0.0
N#C[C@H](CCC1CCCC1)OCCC1CCCC1	41.5
CC(C)(C)c1occc1CCCC1(N)CCCC1	34.2
C(=N\C1CCCCCC1)/[C@]12CCC[C@H]1COCC2	40.4
O=C(NC1CCCCC1)[C@]12CCCC[C@H]1CCC2	3.1

**C12H16 (±0.2 kcal/mol)**

isomer	enthalpy above the lowest of these (kcal/mol)
C#C/C=C/C=C/C=C/C(C)(C)C	0.0
C#C/C=C/C=C\C=C/C(C)(C)C	5.9
C#C/C=C/C=C\C=C\C(C)(C)C	1.4
C#C/C=C/C=C/C=C\C(C)(C)C	4.0

**C13H26NPS (±0.3 kcal/mol)**

isomer	enthalpy above the lowest of these (kcal/mol)
CP(C)N1CCCC[C@H]2SCCCCC[C@H]21	1.7
CP(C)N1CCCC[C@H]2SCCCCC[C@@H]21	0.0

**C9H21NSi (±0.2 kcal/mol)**

isomer	enthalpy above the lowest of these (kcal/mol)
CC(C)[C@H]1C[C@H]([Si](C)(C)C)N1	0.7
CC(C)[C@H]1C[C@@H]([Si](C)(C)C)N1	0.0